Calculated vibrations (gas phase, harmonic):

COC(=O)C1C=C1, C5H6O2

Vibrational wavenumbers, cm⁻¹: 72, 142, 162, 190, 301, 334, 487, 584, 713, 758, 826, 855, 856, 944, 1024, 1069, 1078, 1155, 1187, 1222, 1310, 1353, 1480, 1496, 1509, 1705, 1790, 3064, 3141, 3145, 3176, 3282, 3327
Zero-point energy: 262 kJ/mol
Entropy at 298.15 K (vibrations below 60 cm^-1 counted as 60): 351.4 J/(mol K)
Rotational constants (GHz): 5.567, 2.039, 1.654

COC(=O)[C@H]1C=C1C(F)(F)F, C6H5F3O2

Vibrational wavenumbers, cm⁻¹: 30, 38, 64, 142, 156, 167, 199, 257, 324, 375, 453, 458, 492, 594, 614, 727, 751, 767, 816, 913, 935, 1006, 1032, 1066, 1171, 1187, 1195, 1216, 1221, 1246, 1300, 1396, 1480, 1497, 1508, 1797, 1866, 3068, 3152, 3153, 3183, 3316
Zero-point energy: 277 kJ/mol
Entropy at 298.15 K (vibrations below 60 cm^-1 counted as 60): 434.6 J/(mol K)
Rotational constants (GHz): 2.388, 0.571, 0.550

COC(=O)[C@H]1C=C1N(C)C, C7H11NO2

Vibrational wavenumbers, cm⁻¹: 38, 60, 79, 149, 169, 171, 200, 210, 239, 280, 329, 354, 400, 438, 580, 611, 673, 732, 810, 908, 929, 988, 1027, 1052, 1080, 1085, 1129, 1177, 1186, 1190, 1216, 1236, 1286, 1347, 1388, 1447, 1470, 1478, 1492, 1496, 1504, 1508, 1509, 1524, 1784, 1877, 3004, 3008, 3063, 3097, 3099, 3104, 3142, 3144, 3145, 3176, 3324
Zero-point energy: 455 kJ/mol
Entropy at 298.15 K (vibrations below 60 cm^-1 counted as 60): 441.3 J/(mol K)
Rotational constants (GHz): 2.924, 0.743, 0.675

COC(=O)[C@H]1C=C1P(C)C, C7H11O2P

Vibrational wavenumbers, cm⁻¹: 32, 39, 81, 127, 149, 166, 186, 197, 198, 236, 256, 329, 342, 421, 464, 532, 687, 687, 731, 735, 801, 833, 888, 908, 927, 933, 973, 981, 1036, 1048, 1145, 1186, 1216, 1237, 1317, 1332, 1380, 1465, 1469, 1475, 1478, 1482, 1496, 1508, 1761, 1788, 3035, 3037, 3064, 3128, 3128, 3132, 3134, 3136, 3145, 3178, 3300
Zero-point energy: 437 kJ/mol
Entropy at 298.15 K (vibrations below 60 cm^-1 counted as 60): 460.1 J/(mol K)
Rotational constants (GHz): 2.309, 0.627, 0.570